# Vibrations of C#CC/C=C/C(=O)CC(C)C, C10H14O (calculated, isolated molecules, harmonic)

Vibrational wavenumbers, cm⁻¹: 35, 37, 69, 101, 139, 144, 204, 226, 230, 260, 286, 322, 346, 352, 415, 444, 546, 606, 649, 658, 741, 769, 846, 881, 902, 930, 937, 963, 981, 992, 1017, 1036, 1097, 1124, 1178, 1207, 1241, 1256, 1281, 1323, 1336, 1367, 1374, 1405, 1411, 1422, 1452, 1464, 1495, 1501, 1512, 1521, 1690, 1756, 2181, 3006, 3025, 3027, 3034, 3040, 3056, 3065, 3096, 3102, 3110, 3130, 3167, 3178, 3463
Zero-point energy: 557 kJ/mol
Entropy at 298.15 K (vibrations below 60 cm^-1 counted as 60): 470.7 J/(mol K)
Rotational constants (GHz): 2.366, 0.424, 0.381